Calculated positions (Å) and forces (eV/Å, ±0.009), one bond to hydrogen stretched or pressed. Atoms in the order of the SMILES, hydrogens last

molecule	bond	relaxed length (Å)	length (Å)	force on H, away from its neighbour (eV/Å)	energy above the relaxed shape (eV)
C=C[C@H](Br)O/C=C/c1cccs1	C9–H19	1.080	1.296	-4.229	0.558
N=C(CCF)OCC(=O)O	C4–H14	1.088	0.958	6.371	0.364

# C=C[C@H](Br)O/C=C/c1cccs1

atom	x (Å)	y (Å)	z (Å)	Fx (eV/Å)	Fy (eV/Å)	Fz (eV/Å)
C1	4.316	-0.465	-0.990	-0.008	-0.012	-0.032
C2	3.250	-0.725	-1.743	0.020	0.007	0.041
C3	1.862	-0.345	-1.373	-0.009	-0.003	-0.007
Br4	1.149	0.804	-2.840	0.001	-0.001	-0.004
O5	1.838	0.316	-0.167	-0.008	-0.001	0.007
C6	0.643	0.440	0.484	-0.018	-0.010	-0.015
C7	-0.567	0.094	0.032	0.039	0.010	0.014
C8	-1.786	0.241	0.809	0.000	-0.093	-0.247
C9	-3.058	-0.035	0.374	-0.683	-1.261	-3.503
C10	-4.052	0.208	1.359	-0.179	-0.070	-0.132
C11	-3.522	0.663	2.530	0.033	0.007	-0.013
S12	-1.815	0.798	2.442	-0.022	-0.011	-0.012
H13	4.227	0.061	-0.052	-0.005	0.006	0.012
H14	5.299	-0.777	-1.311	-0.002	0.004	-0.001
H15	3.339	-1.246	-2.686	0.002	-0.004	-0.018
H16	1.182	-1.196	-1.380	0.000	0.002	0.004
H17	0.802	0.878	1.458	0.010	0.008	0.012
H18	-0.701	-0.295	-0.967	-0.015	0.004	0.006
H19	-3.305	-0.469	-0.822	0.819	1.417	3.899
H20	-5.109	0.052	1.206	0.027	0.006	0.003
H21	-4.037	0.927	3.438	-0.002	-0.005	-0.015

# N=C(CCF)OCC(=O)O

atom	x (Å)	y (Å)	z (Å)	Fx (eV/Å)	Fy (eV/Å)	Fz (eV/Å)
N1	0.470	-1.210	-0.654	0.018	0.004	-0.010
C2	-0.123	-0.101	-0.786	0.009	-0.011	0.020
C3	0.321	1.112	-1.554	-0.024	0.030	-0.106
C4	1.692	1.583	-1.118	-0.461	-0.346	-6.086
F5	2.656	0.671	-1.538	0.090	-0.085	-0.067
O6	-1.307	0.128	-0.164	-0.006	-0.011	0.014
C7	-1.703	-0.884	0.734	0.014	0.022	-0.015
C8	-0.853	-0.846	1.984	0.058	0.059	0.019
O9	-0.066	0.012	2.272	-0.047	-0.055	-0.015
O10	-1.130	-1.904	2.767	-0.007	-0.005	-0.004
H11	1.342	-1.207	-1.172	-0.013	0.003	0.007
H12	0.345	0.889	-2.620	-0.014	-0.005	0.006
H13	-0.395	1.915	-1.391	-0.006	-0.005	-0.004
H14	1.753	1.648	-0.164	0.427	0.413	6.343
H15	1.934	2.541	-1.574	-0.021	0.004	-0.100
H16	-2.734	-0.671	1.006	-0.008	0.004	-0.001
H17	-1.631	-1.872	0.287	-0.008	-0.015	-0.003
H18	-0.577	-1.815	3.553	0.002	-0.002	0.005